Conformers (calculated, isolated molecules, atoms numbered as in the SMILES, hydrogens last, ±0.004 eV):

**CS/C=C/C=C/[N+](=O)[O-]**

| conformer | shape | relative energy (eV) |
| --- | --- | --- |
| 1 | C1-S2-C3-C4 -180°; C3-C4-C5-C6 180°; C5-C6-N7-O8 0° | 0.000 |
| 2 | C1-S2-C3-C4 159°; C3-C4-C5-C6 -27°; C5-C6-N7-O8 -179° | 0.139 |

**CS/C=C/C=C\[N+](=O)[O-]**

| conformer | shape | relative energy (eV) |
| --- | --- | --- |
| 1 | C1-S2-C3-C4 0°; C3-C4-C5-C6 180°; C5-C6-N7-O8 -178° | 0.000 |
| 2 | C1-S2-C3-C4 -179°; C3-C4-C5-C6 180°; C5-C6-N7-O8 0° | 0.111 |
| 3 | C1-S2-C3-C4 -179°; C3-C4-C5-C6 7°; C5-C6-N7-O8 174° | 0.315 |

**CS/C=C\C=C/[N+](=O)[O-]**

| conformer | shape | relative energy (eV) |
| --- | --- | --- |
| 1 | C1-S2-C3-C4 179°; C3-C4-C5-C6 -179°; C5-C6-N7-O8 179° | 0.000 |
| 2 | C1-S2-C3-C4 153°; C3-C4-C5-C6 41°; C5-C6-N7-O8 18° | 0.236 |
| 3 | C1-S2-C3-C4 159°; C3-C4-C5-C6 -51°; C5-C6-N7-O8 -29° | 0.262 |

**CS/C=C\C=C\[N+](=O)[O-]**

| conformer | shape | relative energy (eV) |
| --- | --- | --- |
| 1 | C1-S2-C3-C4 168°; C3-C4-C5-C6 176°; C5-C6-N7-O8 180° | 0.000 |
| 2 | C1-S2-C3-C4 178°; C3-C4-C5-C6 3°; C5-C6-N7-O8 1° | 0.062 |

**CS/C=C/C=C/c1ccc(C#N)cc1**

| conformer | shape | relative energy (eV) |
| --- | --- | --- |
| 1 | C1-S2-C3-C4 159°; C3-C4-C5-C6 -179°; C5-C6-C7-C8 -174° | 0.000 |
| 2 | C1-S2-C3-C4 -157°; C3-C4-C5-C6 -179°; C5-C6-C7-C8 11° | 0.001 |
| 3 | C1-S2-C3-C4 -151°; C3-C4-C5-C6 29°; C5-C6-C7-C8 -167° | 0.124 |

**CS/C=C\C=C\c1ccc(C#N)cc1**

| conformer | shape | relative energy (eV) |
| --- | --- | --- |
| 1 | C1-S2-C3-C4 -161°; C3-C4-C5-C6 -175°; C5-C6-C7-C8 -174° | 0.000 |
| 2 | C1-S2-C3-C4 -174°; C3-C4-C5-C6 -178°; C5-C6-C7-C8 0° | 0.001 |
| 3 | C1-S2-C3-C4 166°; C3-C4-C5-C6 19°; C5-C6-C7-C8 -163° | 0.098 |
| 4 | C1-S2-C3-C4 69°; C3-C4-C5-C6 -174°; C5-C6-C7-C8 -171° | 0.109 |